# Enthalpies of isomers of C6H5N7O2S (computed, gas phase, 298.15 K, machine-learned potential, ±1.1 kJ/mol)

isomer: ΔH relative to the lowest isomer listed (kJ/mol)
COC(=O)/C(=N/c1nn[nH]n1)c1ncsn1: 6
COC(=O)/C(=N\c1nn[nH]n1)c1ncsn1: 0